# Reaction energies (computed, isolated molecules, 298.15 K, ±0.7 kcal/mol)

{"reaction": "c1ccc(OCOCc2ccco2)cc1 + C -> COCOc1ccccc1 + Cc1ccco1", "type": "exchange of groups with methane", "reaction_enthalpy_kcal_per_mol": 3.4, "gibbs_energy_of_reaction_kcal_per_mol": 0.3}
{"reaction": "CC1CCN(C(C)C)C(=O)C1 + C -> CC + CCN1CCC(C)CC1=O", "type": "exchange of groups with methane", "reaction_enthalpy_kcal_per_mol": 4.0, "gibbs_energy_of_reaction_kcal_per_mol": 2.7}
{"reaction": "CSc1cnc(N(C)C)cn1 + O[N+](=O)[O-] -> CSc1cnc(N(C)C)c([N+](=O)[O-])n1 + O", "type": "nitration of the aromatic ring with nitric acid", "reaction_enthalpy_kcal_per_mol": -24.6, "gibbs_energy_of_reaction_kcal_per_mol": -22.8}
{"reaction": "CC(CN)[Si](C)(C)c1ncc(CO)[nH]1 -> CC(CN)[Si](C)(C)c1ncc(C=O)[nH]1 + [H][H]", "type": "loss of hydrogen from the alcohol", "reaction_enthalpy_kcal_per_mol": 11.7, "gibbs_energy_of_reaction_kcal_per_mol": 3.4}
{"reaction": "O=[N+]([O-])c1ccc2c(C(F)(F)F)c[nH]c2c1 + C -> Cc1c[nH]c2cc([N+](=O)[O-])ccc12 + FC(F)F", "type": "exchange of groups with methane", "reaction_enthalpy_kcal_per_mol": 5.0, "gibbs_energy_of_reaction_kcal_per_mol": 2.9}
{"reaction": "C[Si](C)(C)c1cccc(CCl)c1 + C -> CCl + Cc1cccc([Si](C)(C)C)c1", "type": "exchange of groups with methane", "reaction_enthalpy_kcal_per_mol": 3.3, "gibbs_energy_of_reaction_kcal_per_mol": 1.4}
{"reaction": "CC(=O)OCCCl + ClCl -> CC(=O)OCC(Cl)Cl + Cl", "type": "chlorination of a saturated carbon", "reaction_enthalpy_kcal_per_mol": -26.7, "gibbs_energy_of_reaction_kcal_per_mol": -26.0}
{"reaction": "CC(=O)OCC(=O)CS(C)(=O)=O + O -> CC(=O)OCC(O)(O)CS(C)(=O)=O", "type": "hydration of the carbonyl group", "reaction_enthalpy_kcal_per_mol": -10.6, "gibbs_energy_of_reaction_kcal_per_mol": 1.5}
{"reaction": "O=CCOC(=O)CC(=O)O + OO -> O=C(O)COC(=O)CC(=O)O + O", "type": "oxidation of the C(=O)-H group with hydrogen peroxide", "reaction_enthalpy_kcal_per_mol": -88.2, "gibbs_energy_of_reaction_kcal_per_mol": -86.8}
{"reaction": "CS(=O)(=O)CC(N)CC(=O)O -> CC(N)CS(C)(=O)=O + O=C=O", "type": "loss of carbon dioxide", "reaction_enthalpy_kcal_per_mol": -5.7, "gibbs_energy_of_reaction_kcal_per_mol": -17.0}
{"reaction": "CC(C)(C)C(C)(C)CC(N)=O + ClCl -> CC(C)(CCl)C(C)(C)CC(N)=O + Cl", "type": "chlorination of a saturated carbon", "reaction_enthalpy_kcal_per_mol": -27.7, "gibbs_energy_of_reaction_kcal_per_mol": -26.7}
{"reaction": "CC(=O)OC(CO)CC[N+](=O)[O-] + O -> CC(=O)O + O=[N+]([O-])CCC(O)CO", "type": "hydrolysis of the C(=O)-O bond", "reaction_enthalpy_kcal_per_mol": 2.9, "gibbs_energy_of_reaction_kcal_per_mol": -0.4}